Conformers (computed, gas phase, atoms numbered as in the SMILES, hydrogens last, ±0.4 kJ/mol):

c1cc(/N=N/[C@H]2CCCCO2)no1

| conformer | shape | ΔE (kJ/mol) |
| --- | --- | --- |
| 1 | C2-C3-N4-N5 -2°; N4-N5-C6-C7 87°; N5 on C6 axial | 0.00 |
| 2 | C2-C3-N4-N5 -2°; N4-N5-C6-C7 89°; N5 on C6 equatorial | 0.30 |
| 3 | C2-C3-N4-N5 1°; N4-N5-C6-C7 -117°; N5 on C6 equatorial | 7.98 |
| 4 | C2-C3-N4-N5 -5°; N4-N5-C6-C7 92° | 14.03 |

CC(=O)/C=C(\O)CC(N)=O

| conformer | shape | ΔE (kJ/mol) |
| --- | --- | --- |
| 1 | C1-C2-C4-C5 180°; C4-C5-O6-H15 0°; C4-C5-C7-C8 -108°; C5-C7-C8-N9 -46°; C7-C8-N9-H18 179°; hydrogen bond O6-H···O3 1.62 Å | 0.00 |
| 2 | C1-C2-C4-C5 180°; C4-C5-O6-H15 -1°; C4-C5-C7-C8 -33°; C5-C7-C8-N9 -97°; C7-C8-N9-H18 7°; hydrogen bond O6-H···O3 1.63 Å | 9.69 |

CO[C@H]1CCCCC[C@]1(CN[C@@H]1CNCN1)C[N+](=O)[O-]

| conformer | shape | ΔE (kJ/mol) |
| --- | --- | --- |
| 1 | C1-O2-C3-C4 78°; C8-C9-C10-N11 -164°; C9-C10-N11-C12 165°; C10-N11-C12-C13 -180°; C8-C9-C17-N18 45°; hydrogen bond N11-H···O2 2.14 Å | 0.00 |
| 2 | C1-O2-C3-C4 81°; C8-C9-C10-N11 -44°; C9-C10-N11-C12 -78°; C10-N11-C12-C13 -152°; C8-C9-C17-N18 -174° | 4.18 |
| 3 | C1-O2-C3-C4 79°; C8-C9-C10-N11 63°; C9-C10-N11-C12 145°; C10-N11-C12-C13 51°; C8-C9-C17-N18 68°; hydrogen bond N16-H···O2 2.18 Å | 7.59 |
| 4 | C1-O2-C3-C4 72°; C8-C9-C10-N11 177°; C9-C10-N11-C12 158°; C10-N11-C12-C13 60°; C8-C9-C17-N18 170° | 10.10 |